## Geometry and vibrations (computed, gas phase, Å, at the energy minimum)

### C(#Cc1cnon1)CCCc1ccc2cncnc2c1, C15H12N4O

Vibrational wavenumbers, cm⁻¹: 21, 28, 34, 56, 65, 98, 133, 158, 186, 209, 265, 294, 320, 358, 391, 404, 431, 442, 466, 492, 501, 549, 559, 573, 628, 634, 679, 698, 709, 798, 804, 819, 840, 862, 877, 881, 898, 919, 922, 938, 948, 964, 985, 991, 1008, 1016, 1054, 1065, 1092, 1103, 1161, 1172, 1182, 1215, 1226, 1239, 1269, 1284, 1295, 1342, 1360, 1373, 1386, 1402, 1403, 1413, 1441, 1468, 1477, 1484, 1490, 1495, 1527, 1592, 1607, 1626, 1674, 2315, 3034, 3039, 3046, 3081, 3083, 3098, 3152, 3173, 3187, 3188, 3191, 3276
Zero-point energy: 643.8 kJ/mol
Entropy at 298.15 K (vibrations below 60 cm^-1 counted as 60): 540.0 J/(mol K)
Rotational constants (GHz): 0.527, 0.334, 0.254

32
C(#Cc1cnon1)CCCc1ccc2cncnc2c1 C15H12N4O
H -3.0176 1.0214 -2.2941
C 0.1573 -0.0581 -1.7832
C 1.3124 0.1802 -1.0036
N -2.1053 -0.5289 -3.2791
C -0.9531 -1.2442 -3.3710
C 0.1700 1.9910 0.1112
C -1.9078 -2.4143 -0.0343
H 2.6714 -1.0586 2.1258
H -1.1958 -3.0706 -0.5024
C 2.5042 1.3819 0.8481
H 1.9473 -0.6152 3.6588
H 0.1891 2.7780 0.8540
C -0.9843 0.7474 -1.5935
H 2.8207 2.4257 0.7904
C -1.7061 -1.4600 1.0050
C 2.2227 1.0496 2.3173
N -3.1544 -2.3905 -0.3955
N -2.8508 -0.8717 1.2528
H 1.3984 1.6616 2.6870
N 0.1551 -1.0766 -2.6901
C 1.9068 -0.4279 2.5849
C 0.5954 -0.8397 2.0907
H 3.3398 0.7749 0.4950
O -3.7476 -1.4390 0.3926
H -0.9643 -2.0476 -4.0958
C 1.3206 1.1739 -0.0567
H 2.1705 -0.4611 -1.1565
C -2.1053 0.4428 -2.3964
H 3.1037 1.3150 2.9031
C -0.4957 -1.1264 1.6613
H -1.8384 2.4003 -0.4923
C -0.9588 1.7864 -0.6336

### C(#Cc1csc(/N=N/C2NCCN2)n1)c1ccncc1, C13H12N6S

Vibrational wavenumbers, cm⁻¹: 15, 17, 25, 33, 48, 66, 80, 104, 117, 159, 171, 218, 299, 315, 334, 363, 381, 423, 456, 475, 528, 551, 555, 563, 603, 652, 679, 683, 704, 714, 747, 754, 781, 792, 806, 834, 864, 878, 883, 888, 943, 971, 982, 986, 1004, 1005, 1010, 1056, 1089, 1099, 1102, 1137, 1157, 1168, 1220, 1237, 1239, 1244, 1262, 1270, 1303, 1334, 1338, 1352, 1352, 1394, 1437, 1441, 1467, 1499, 1515, 1522, 1540, 1545, 1568, 1588, 1642, 2289, 3045, 3083, 3088, 3097, 3137, 3176, 3179, 3210, 3213, 3256, 3550, 3556
Zero-point energy: 636.8 kJ/mol
Entropy at 298.15 K (vibrations below 60 cm^-1 counted as 60): 577.0 J/(mol K)
Rotational constants (GHz): 1.342, 0.084, 0.081

32
C(#Cc1csc(/N=N/C2NCCN2)n1)c1ccncc1 C13H12N6S
C -0.9062 -0.4603 0.2906
S -1.0866 0.2473 1.8669
N -1.7096 -1.5287 -0.1575
N -4.6610 -2.8268 0.6588
H -2.9092 -3.8950 3.0883
H 5.6281 3.1773 -4.3106
H -3.9239 -5.2323 2.5328
C 0.1790 1.3201 1.4703
N 0.0127 0.0535 -0.4657
C -3.3042 -3.0765 0.2590
H -5.2612 -3.4197 0.1022
C -4.7215 -3.2334 2.0725
H 3.7870 1.8618 -3.2921
H -3.1968 -3.1842 -0.8194
H 5.6721 5.8321 -1.1825
C 0.6455 1.0774 0.2025
N -2.8920 -4.2623 0.9785
N -2.5012 -1.9266 0.7184
C 4.2046 4.2832 -0.9705
H -4.5828 -2.3556 2.6985
C 3.6561 3.1448 -1.5647
C 5.2079 3.4753 -3.3590
H -5.6961 -3.6600 2.2930
H 0.5283 2.0699 2.1592
C 4.1782 2.7364 -2.7940
C 1.6992 1.7991 -0.4219
C -3.5651 -4.2345 2.2859
N 5.7402 4.5655 -2.7994
H 3.8351 4.6391 -0.0203
C 2.5985 2.4213 -0.9400
C 5.2327 4.9473 -1.6243
H -1.8880 -4.3556 1.0445

### C(#Cc1nccc2cnncc12)c1ccccn1, C14H8N4

Vibrational wavenumbers, cm⁻¹: 20, 29, 43, 104, 123, 164, 179, 251, 276, 330, 371, 408, 432, 448, 479, 515, 530, 545, 574, 593, 609, 639, 706, 730, 750, 793, 814, 819, 824, 845, 910, 920, 932, 948, 972, 987, 993, 1005, 1015, 1064, 1077, 1099, 1116, 1166, 1187, 1246, 1270, 1282, 1307, 1313, 1326, 1349, 1370, 1424, 1458, 1465, 1496, 1504, 1576, 1612, 1625, 1630, 1649, 2288, 3171, 3180, 3183, 3188, 3196, 3206, 3212, 3218
Zero-point energy: 496.9 kJ/mol
Entropy at 298.15 K (vibrations below 60 cm^-1 counted as 60): 486.8 J/(mol K)
Rotational constants (GHz): 1.035, 0.194, 0.163

26
C(#Cc1nccc2cnncc12)c1ccccn1 C14H8N4
H 5.2243 -1.2105 -0.0625
C 1.4358 -0.6760 0.1397
N 1.9723 -1.7545 0.6886
H -2.8819 -1.8668 1.6054
H -5.3455 -1.4689 1.8048
N -3.0903 0.9859 -0.1810
N 3.7838 2.1894 -1.8341
C 2.2151 0.3057 -0.5362
H 0.6305 1.6780 -1.1177
H 5.4025 1.0536 -1.3903
N 2.4289 2.3698 -1.7596
H -4.7911 2.0615 -0.5634
C 4.1595 -1.0300 -0.0254
C 4.3263 1.1305 -1.2938
C -4.4031 1.1813 -0.0679
C -3.3544 -1.0117 1.1459
C -5.2563 0.3346 0.6334
C -2.5818 -0.0998 0.4231
C 3.5969 0.1180 -0.6130
C 1.6942 1.4774 -1.1446
C -1.1692 -0.3022 0.3069
C -4.7180 -0.7853 1.2514
H 3.6987 -2.8126 1.0613
C 3.3134 -1.9150 0.5976
C 0.0216 -0.5051 0.2442
H -6.3125 0.5528 0.6873

### C(#Cc1nccs1)c1ccc[nH]1, C9H6N2S

Vibrational wavenumbers, cm⁻¹: 25, 47, 58, 151, 161, 294, 326, 446, 448, 509, 532, 539, 623, 625, 625, 662, 728, 733, 735, 783, 820, 887, 890, 898, 907, 972, 1052, 1076, 1103, 1136, 1147, 1206, 1283, 1314, 1352, 1433, 1448, 1467, 1490, 1524, 1610, 2275, 3232, 3256, 3265, 3267, 3280, 3682
Zero-point energy: 336.9 kJ/mol
Entropy at 298.15 K (vibrations below 60 cm^-1 counted as 60): 424.4 J/(mol K)
Rotational constants (GHz): 3.425, 0.309, 0.283

18
C(#Cc1nccs1)c1ccc[nH]1 C9H6N2S
H 1.3908 3.2617 -3.2448
C -1.9106 -2.4929 3.4500
H 2.8871 1.1195 -3.9565
H -3.1403 -0.8579 4.1696
C -2.4109 -1.2241 3.4653
C 2.1807 1.1749 -3.1477
N -1.9330 -0.3777 2.5032
C -1.0622 -1.0001 1.7471
H 2.2373 -0.8586 -2.2137
C 0.2232 0.0553 -0.2852
C 1.8448 0.1423 -2.2420
C 0.8966 0.6486 -1.3721
C -0.3787 -0.4146 0.6560
H 0.0119 2.5587 -1.2672
H -2.1454 -3.3124 4.1065
C 1.4326 2.2801 -2.8091
S -0.7840 -2.6560 2.1762
N 0.6599 1.9533 -1.7355

### C(#Cc1nnc(Cc2ccc3cccnc3c2)s1)c1cnon1, C16H9N5OS

Vibrational wavenumbers, cm⁻¹: 7, 14, 21, 28, 40, 53, 102, 130, 145, 183, 205, 245, 256, 303, 328, 387, 404, 412, 447, 463, 482, 502, 525, 532, 542, 581, 616, 622, 632, 638, 653, 695, 704, 744, 754, 782, 784, 801, 815, 856, 878, 885, 901, 916, 931, 953, 970, 975, 986, 1000, 1009, 1050, 1057, 1103, 1139, 1141, 1159, 1165, 1180, 1219, 1237, 1266, 1267, 1290, 1322, 1355, 1395, 1396, 1420, 1426, 1473, 1476, 1489, 1491, 1503, 1542, 1594, 1614, 1644, 1676, 2306, 3062, 3116, 3165, 3173, 3182, 3187, 3190, 3210, 3283
Zero-point energy: 585.0 kJ/mol
Entropy at 298.15 K (vibrations below 60 cm^-1 counted as 60): 584.6 J/(mol K)
Rotational constants (GHz): 0.505, 0.082, 0.076

32
C(#Cc1nnc(Cc2ccc3cccnc3c2)s1)c1cnon1 C16H9N5OS
C 1.7626 -2.3563 -0.1157
C 2.8252 -3.5926 1.9393
N 2.7805 -4.6673 4.0809
C -0.6850 -0.5915 -2.5024
N 1.6145 -1.3731 -2.0943
N -3.9766 2.3496 -0.3907
C 2.3606 -3.0228 0.9810
C 3.4413 -4.2644 3.0223
C -1.7079 3.1943 -0.6948
O 3.7052 -5.2625 4.8817
S 0.0849 -1.9535 -0.1418
C 4.8097 -4.6237 3.1812
H 0.3542 3.7145 -1.0760
C -4.2849 3.5012 0.1620
H -1.3554 5.2037 0.0233
N 4.9542 -5.2313 4.3195
C -2.6940 2.1867 -0.8219
C -2.3458 0.9505 -1.4207
C -1.0735 0.7274 -1.8792
H -5.3094 3.6113 0.4962
H -3.7101 5.4849 0.8035
N 2.4195 -1.9925 -1.1878
H 0.9133 1.5487 -2.1115
H -3.1187 0.1976 -1.5025
C -3.3765 4.5695 0.3373
C -2.0863 4.4142 -0.0914
H 5.6403 -4.4572 2.5196
H -0.2678 -0.4380 -3.4975
C 0.3743 -1.2798 -1.7016
C -0.0889 1.7414 -1.7504
C -0.3978 2.9424 -1.1735
H -1.5617 -1.2315 -2.5945